**Calculated conformers (isolated molecules, atoms numbered as in the SMILES, hydrogens last, ±0.4 kJ/mol)**

O/N=C(/[C@@H](O)[C@H]1N[C@H]2CCC[C@H]2O1)n1cccn1:

| conformer | shape | relative energy (kJ/mol) |
| --- | --- | --- |
| 1 | H19-O1-N2-C3 175°; N2-C3-C4-O5 130°; C3-C4-O5-H21 41°; C3-C4-C6-N7 -175°; N2-C3-N14-C15 37°; hydrogen bond O5-H···N18 1.86 Å; hydrogen bond N7-H···O5 2.22 Å | 0.0 |
| 2 | H19-O1-N2-C3 -7°; N2-C3-C4-O5 127°; C3-C4-O5-H21 178°; C3-C4-C6-N7 57°; N2-C3-N14-C15 -167°; hydrogen bond O1-H···N18 1.73 Å | 10.0 |
| 3 | H19-O1-N2-C3 175°; N2-C3-C4-O5 131°; C3-C4-O5-H21 40°; C3-C4-C6-N7 -176°; N2-C3-N14-C15 36°; hydrogen bond O5-H···N18 1.85 Å; hydrogen bond N7-H···O5 2.22 Å | 10.2 |
| 4 | H19-O1-N2-C3 -176°; N2-C3-C4-O5 -12°; C3-C4-O5-H21 29°; C3-C4-C6-N7 -172°; N2-C3-N14-C15 -26°; hydrogen bond O5-H···N2 2.08 Å; hydrogen bond N7-H···O5 2.24 Å | 11.7 |
| 5 | H19-O1-N2-C3 -3°; N2-C3-C4-O5 132°; C3-C4-O5-H21 -71°; C3-C4-C6-N7 179°; N2-C3-N14-C15 -171°; hydrogen bond O1-H···N18 1.71 Å; hydrogen bond N7-H···O5 2.26 Å | 12.6 |

O/N=C(\[C@@H](O)[C@@H]1N[C@@H]2CCC[C@@H]2O1)n1cccn1:

| conformer | shape | relative energy (kJ/mol) |
| --- | --- | --- |
| 1 | H19-O1-N2-C3 -173°; N2-C3-C4-O5 137°; C3-C4-O5-H21 45°; C3-C4-C6-N7 74°; N2-C3-N14-C15 21°; hydrogen bond O5-H···N18 1.86 Å; hydrogen bond N7-H···O1 2.28 Å | 0.0 |
| 2 | H19-O1-N2-C3 -179°; N2-C3-C4-O5 -39°; C3-C4-O5-H21 50°; C3-C4-C6-N7 91°; N2-C3-N14-C15 5°; hydrogen bond O5-H···O1 1.89 Å; hydrogen bond N7-H···N18 2.15 Å | 9.8 |
| 3 | H19-O1-N2-C3 -174°; N2-C3-C4-O5 136°; C3-C4-O5-H21 46°; C3-C4-C6-N7 70°; N2-C3-N14-C15 23°; hydrogen bond O5-H···N18 1.87 Å; hydrogen bond N7-H···O1 2.24 Å | 12.0 |
| 4 | H19-O1-N2-C3 -174°; N2-C3-C4-O5 137°; C3-C4-O5-H21 47°; C3-C4-C6-N7 72°; N2-C3-N14-C15 18°; hydrogen bond O5-H···N18 1.87 Å; hydrogen bond N7-H···O1 2.29 Å | 12.2 |
| 5 | H19-O1-N2-C3 176°; N2-C3-C4-O5 -48°; C3-C4-O5-H21 55°; C3-C4-C6-N7 166°; N2-C3-N14-C15 -21°; hydrogen bond O5-H···O1 2.00 Å | 12.6 |

C#CC[C@@H]1C[N@@]1Cl:

| conformer | shape | relative energy (kJ/mol) |
| --- | --- | --- |
| 1 | C2-C3-C4-C5 -87° | 0.0 |
| 2 | C2-C3-C4-C5 156° | 2.2 |
| 3 | C2-C3-C4-C5 21° | 2.5 |

CC(=O)O[C@@H](O)/C=C/c1ccco1:

| conformer | shape | relative energy (kJ/mol) |
| --- | --- | --- |
| 1 | C1-C2-O4-C5 -180°; C2-O4-C5-O6 66°; O4-C5-O6-H18 -72°; O4-C5-C7-C8 8°; C7-C8-C9-C10 -180°; hydrogen bond O6-H···O3 2.17 Å | 0.0 |
| 2 | C1-C2-O4-C5 179°; C2-O4-C5-O6 66°; O4-C5-O6-H18 -71°; O4-C5-C7-C8 11°; C7-C8-C9-C10 180°; hydrogen bond O6-H···O3 2.15 Å | 1.4 |
| 3 | C1-C2-O4-C5 179°; C2-O4-C5-O6 65°; O4-C5-O6-H18 -71°; O4-C5-C7-C8 -128°; C7-C8-C9-C10 2°; hydrogen bond O6-H···O3 2.13 Å | 3.1 |
| 4 | C1-C2-O4-C5 179°; C2-O4-C5-O6 66°; O4-C5-O6-H18 -71°; O4-C5-C7-C8 8°; C7-C8-C9-C10 2°; hydrogen bond O6-H···O3 2.16 Å | 5.3 |
| 5 | C1-C2-O4-C5 -179°; C2-O4-C5-O6 -54°; O4-C5-O6-H18 67°; O4-C5-C7-C8 12°; C7-C8-C9-C10 179°; hydrogen bond O6-H···O3 2.04 Å | 9.0 |